Reaction energies, computed (isolated molecules, 298.15 K, machine-learned potential, ±0.5 kcal/mol)

reaction: heat of reaction (kcal/mol)
C=CC=CN + BrBr (bromine) → NC=CC(Br)CBr: -26.0
C=CC=CNC(C)=O + C=CC=C (1,3-butadiene) → C=CC1CC=CCC1NC(C)=O: -34.0
C=CC=CN[N+](=O)[O-] + Cl (hydrogen chloride) → C=CC(Cl)CN[N+](=O)[O-]: -10.0
C=CC=COC + C (methane) → C=C (ethylene) + CC=COC: 9.4